## Calculated tautomers (isolated molecules, 298.15 K, ±0.8 kcal/mol)

tautomer A,tautomer B,ΔH (A to B) (kcal/mol),ΔG (A to B) (kcal/mol),B at equilibrium (%)
O=NC(Cc1ccc(F)cc1)c1ccc(F)cc1,ON=C(Cc1ccc(F)cc1)c1ccc(F)cc1,-18.2,-17.4,>99